# Reaction enthalpies from bond strengths, calculated (isolated molecules, 298.15 K, bond dissociation enthalpies in kJ/mol, from a machine-learned potential, ±3 kJ/mol)

CC(C)(C)CC=Cc1cccc(C2CC2)c1 + F -> FCC=Cc1cccc(C2CC2)c1 + CC(C)C: ΔH 61.5 kJ/mol
  broken: C-C in CC(C)(C)CC=Cc1cccc(C2CC2)c1 288.0, F-H in F 570.3
  formed: C-F in FCC=Cc1cccc(C2CC2)c1 391.9, C-H in CC(C)C 404.9

CC(C)(C)c1cccc(C=CCBr)c1 + Br -> BrCC=Cc1cccc(Br)c1 + CC(C)C: ΔH 29.2 kJ/mol
  broken: C-C in CC(C)(C)c1cccc(C=CCBr)c1 412.3, Br-H in Br 364.7
  formed: C-Br in BrCC=Cc1cccc(Br)c1 342.9, C-H in CC(C)C 404.9